**Computed electron affinities of radicals (gas phase, 298.15 K, ±0.02 eV)**

radical: anion | electron affinity (eV)
C1CCC2CC2C[N]C1: C1CCC2CC2C[N-]C1 | 0.807
C1CCC2CC2[N]C1: C1CCC2CC2[N-]C1 | 0.830